Computed proton affinities (isolated molecules, 298.15 K, machine-learned potential, ±0.5 kcal/mol):

**CC(=O)CO[SiH3]**

ion formed	atom	proton affinity (kcal/mol)
CC(=[OH+])CO[SiH3]	O	201.3
CC(=O)C[OH+][SiH3]	O	196.7

**CC(=O)C[SiH2]OCC(=O)O**

ion formed	atom	proton affinity (kcal/mol)
CC(=[OH+])C[SiH2]OCC(=O)O	O	219.0

**CC(=O)C[SiH2]OCc1ccc([N+](=O)[O-])cc1**

ion formed	atom	proton affinity (kcal/mol)
CC(=[OH+])C[SiH2]OCc1ccc([N+](=O)[O-])cc1	O	205.5

**CC(=O)OCO[SiH2]C1CCC1**

ion formed	atom	proton affinity (kcal/mol)
CC(=[OH+])OCO[SiH2]C1CCC1	O	203.1
CC(=O)OC[OH+][SiH2]C1CCC1	O	198.6
CC(=O)[OH+]CO[SiH2]C1CCC1	O	182.3